## Electron affinities of radicals (computed, isolated molecules, 298.15 K, machine-learned potential, ±0.5 kcal/mol)

radical: anion, electron affinity (kcal/mol)
CC(=O)NN1C[C](C#N)CC1=O: CC(=O)NN1C[C-](C#N)CC1=O, 47.0
[CH2]C(=O)NN1CC(C#N)CC1=O: [CH2-]C(=O)NN1CC(C#N)CC1=O, 53.5
O=C1C=CC=C[C]1CCl: O=c1cccc[c-]1CCl, 59.4
CC(=O)NN1CC(C#N)[CH]C1=O: CC(=O)NN1CC(C#N)[CH-]C1=O, 62.4
CC(=O)[N]N1CC(C#N)CC1=O: CC(=O)[N-]N1CC(C#N)CC1=O, 69.9
[C]#Cc1cccc(CCCC)c1: [C-]#Cc1cccc(CCCC)c1, 72.9